# Proton affinities (calculated, gas phase, 298.15 K, ±2 kJ/mol)

## O=C(OCF)c1cccc(O)c1

ion formed,atom,proton affinity (kJ/mol)
Oc1cccc(C(=[OH+])OCF)c1,O,822
O=C(OCF)c1cccc([OH2+])c1,O,727

## CP(C)c1ccnnc1

ion formed,atom,proton affinity (kJ/mol)
CP(C)c1cc[nH+]nc1,N,947
CP(C)c1ccn[nH+]c1,N,939
C[PH+](C)c1ccnnc1,P,907

## COc1cc(COCN)cc(C(=NO)C(C)=O)c1

ion formed,atom,proton affinity (kJ/mol)
COc1cc(COC[NH3+])cc(C(=NO)C(C)=O)c1,N,983
COc1cc(COCN)cc(C(=[NH+]O)C(C)=O)c1,N,923
COc1cc(COCN)cc(C(=NO)C(C)=[OH+])c1,O,864
C[OH+]c1cc(COCN)cc(C(=NO)C(C)=O)c1,O,808

## CC#CC(O)CC(=O)CCC(=O)O

ion formed,atom,proton affinity (kJ/mol)
CC#CC(O)CC(=[OH+])CCC(=O)O,O,893
CC#CC(O)CC(=O)CCC(O)=[OH+],O,882

## CC(N)C1CCC1

ion formed,atom,proton affinity (kJ/mol)
CC([NH3+])C1CCC1,N,934

## c1nc2c([nH]1)NCCC2

ion formed,atom,proton affinity (kJ/mol)
c1[nH]c2c([nH+]1)CCCN2,N,986
c1nc2c([nH]1)[NH2+]CCC2,N,898

## CC(C)(C)C1CN(C#N)CCO1

ion formed,atom,proton affinity (kJ/mol)
CC(C)(C)C1CN(C#[NH+])CCO1,N,867
CC(C)(C)C1C[NH+](C#N)CCO1,N,808
CC(C)(C)C1CN(C#N)CC[OH+]1,O,794

## NC(=O)NC(N)=S

ion formed,atom,proton affinity (kJ/mol)
NC(=O)NC(N)=[SH+],S,889
NC(=[OH+])NC(N)=S,O,872

## C#CCC1C=CC(C(C)=O)C=C1

ion formed,atom,proton affinity (kJ/mol)
C#CCC1C=CC(C(C)=[OH+])C=C1,O,847

## CNc1[nH]cnc1N(C)C

ion formed,atom,proton affinity (kJ/mol)
CNc1[nH]c[nH+]c1N(C)C,N,980
CNc1[nH]cnc1[NH+](C)C,N,977
C[NH2+]c1[nH]cnc1N(C)C,N,911

## NCc1cc(N)on1

ion formed,atom,proton affinity (kJ/mol)
NCc1cc(N)o[nH+]1,N,939
Nc1cc(C[NH3+])no1,N,932
NCc1cc([NH3+])on1,N,820